**Bond dissociation enthalpy by substituent (computed, isolated molecules, 298.15 K, ±0.5 kcal/mol)**

| substituent | molecule | product | bond dissociation enthalpy (kcal/mol) |
| --- | --- | --- | --- |
| cyano | C=CN1CCC(C#N)CC1 | C=CN1CC[C](C#N)CC1 + [H] | 90.9 |
| methoxycarbonyl | C=CN1CCC(C(=O)OC)CC1 | C=CN1CC[C](C(=O)OC)CC1 + [H] | 91.3 |
| amino | C=CN1CCC(N)CC1 | C=CN1CC[C](N)CC1 + [H] | 91.4 |
| dimethylamino | C=CN1CCC(N(C)C)CC1 | C=CN1CC[C](N(C)C)CC1 + [H] | 92.0 |
| methylthio | C=CN1CCC(SC)CC1 | C=CN1CC[C](SC)CC1 + [H] | 92.8 |
| carbamoyl | C=CN1CCC(C(N)=O)CC1 | C=CN1CC[C](C(N)=O)CC1 + [H] | 92.9 |
| nitro | C=CN1CCC([N+](=O)[O-])CC1 | C=CN1CC[C]([N+](=O)[O-])CC1 + [H] | 94.4 |
| hydroxy | C=CN1CCC(O)CC1 | C=CN1CC[C](O)CC1 + [H] | 94.5 |
| methoxy | C=CN1CCC(OC)CC1 | C=CN1CC[C](OC)CC1 + [H] | 95.3 |
| acetamido | C=CN1CCC(NC(C)=O)CC1 | C=CN1CC[C](NC(C)=O)CC1 + [H] | 95.4 |
| cyclopropyl | C=CN1CCC(C2CC2)CC1 | C=CN1CC[C](C2CC2)CC1 + [H] | 96.7 |
| methylsulfonyl | C=CN1CCC(S(C)(=O)=O)CC1 | C=CN1CC[C](S(C)(=O)=O)CC1 + [H] | 97.6 |
| methyl | C=CN1CCC(C)CC1 | C=CN1CC[C](C)CC1 + [H] | 97.7 |
| bromo | C=CN1CCC(Br)CC1 | C=CN1CC[C](Br)CC1 + [H] | 97.9 |
| aminomethyl | C=CN1CCC(CN)CC1 | C=CN1CC[C](CN)CC1 + [H] | 97.9 |
| hydroxymethyl | C=CN1CCC(CO)CC1 | C=CN1CC[C](CO)CC1 + [H] | 98.1 |
| benzyl | C=CN1CCC(Cc2ccccc2)CC1 | C=CN1CC[C](Cc2ccccc2)CC1 + [H] | 98.1 |
| H | C=CN1CCCCC1 | C=CN1CC[CH]CC1 + [H] | 99.5 |
| acetoxy | C=CN1CCC(OC(C)=O)CC1 | C=CN1CC[C](OC(C)=O)CC1 + [H] | 99.8 |
| trifluoromethyl | C=CN1CCC(C(F)(F)F)CC1 | C=CN1CC[C](C(F)(F)F)CC1 + [H] | 100.1 |

| substituent | molecule | product | bond dissociation enthalpy (kcal/mol) |
| --- | --- | --- | --- |
| dimethylphosphino | C#CCNC(=S)NP(C)C | C#CCNC(=S)[N]P(C)C + [H] | 87.0 |
| chloro | C#CCNC(=S)NCl | C#CCNC(=S)[N]Cl + [H] | 89.6 |
| H | C#CCNC(N)=S | C#CCNC([NH])=S + [H] | 96.7 |
| tert-butyl | C#CCNC(=S)NC(C)(C)C | C#CCNC(=S)[N]C(C)(C)C + [H] | 97.4 |
| carboxymethyl | C#CCNC(=S)NCC(=O)O | C#CCNC(=S)[N]CC(=O)O + [H] | 97.9 |
| fluoromethyl | C#CCNC(=S)NCF | C#CCNC(=S)[N]CF + [H] | 100.0 |

| substituent | molecule | product | bond dissociation enthalpy (kcal/mol) |
| --- | --- | --- | --- |
| methoxy | COCB[SiH3] | CO[CH]B[SiH3] + [H] | 75.8 |
| 4-aminophenyl | Nc1ccc(CB[SiH3])cc1 | Nc1ccc([CH]B[SiH3])cc1 + [H] | 80.5 |
| propargyl | C#CCCB[SiH3] | C#CC[CH]B[SiH3] + [H] | 90.3 |
| chloromethyl | [SiH3]BCCCl | [SiH3]B[CH]CCl + [H] | 90.8 |
| carboxy | O=C(O)CB[SiH3] | O=C(O)[CH]B[SiH3] + [H] | 92.3 |
| H | CB[SiH3] | [CH2]B[SiH3] + [H] | 93.5 |
| trifluoromethyl | FC(F)(F)CB[SiH3] | FC(F)(F)[CH]B[SiH3] + [H] | 96.1 |